Calculated electron affinities of radicals (gas phase, 298.15 K, from a machine-learned potential, ±0.5 kcal/mol)

radical: anion; electron affinity (kcal/mol)
- [CH2]C(=O)OC(C)CP(C)C: [CH2-]C(=O)OC(C)CP(C)C; 44.1